# Conformers, calculated (isolated molecules, atoms numbered as in the SMILES, hydrogens last, ±0.1 kcal/mol)

## CC(=O)N/C=C(/O)CC(N)=O

conformer: shape | relative energy (kcal/mol)
1: C1-C2-N4-C5 -172°; C2-N4-C5-C6 -60°; C5-C6-O7-H17 -162°; C5-C6-C8-C9 125°; C6-C8-C9-N10 -109°; hydrogen bond O7-H···O11 1.95 Å; hydrogen bond N10-H···O3 2.01 Å | 0.00
2: C1-C2-N4-C5 -173°; C2-N4-C5-C6 -166°; C5-C6-O7-H17 0°; C5-C6-C8-C9 -73°; C6-C8-C9-N10 -93°; hydrogen bond N4-H···O11 2.03 Å | 2.83
3: C1-C2-N4-C5 175°; C2-N4-C5-C6 167°; C5-C6-O7-H17 -1°; C5-C6-C8-C9 73°; C6-C8-C9-N10 91°; hydrogen bond N4-H···O11 2.04 Å | 2.84
4: C1-C2-N4-C5 170°; C2-N4-C5-C6 151°; C5-C6-O7-H17 158°; C5-C6-C8-C9 -133°; C6-C8-C9-N10 132°; hydrogen bond O7-H···O11 1.84 Å | 6.01

## CC(=O)N/C=C(\O)CC1CCC1

1: C1-C2-N4-C5 -176°; C2-N4-C5-C6 -36°; C5-C6-O7-H18 27°; C5-C6-C8-C9 -113°; C6-C8-C9-C10 172°; hydrogen bond O7-H···O3 1.67 Å | 0.00
2: C1-C2-N4-C5 -178°; C2-N4-C5-C6 -34°; C5-C6-O7-H18 27°; C5-C6-C8-C9 -110°; C6-C8-C9-C10 -69°; hydrogen bond O7-H···O3 1.67 Å | 0.64
3: C1-C2-N4-C5 178°; C2-N4-C5-C6 34°; C5-C6-O7-H18 -27°; C5-C6-C8-C9 112°; C6-C8-C9-C10 -75°; hydrogen bond O7-H···O3 1.67 Å | 0.76
4: C1-C2-N4-C5 -178°; C2-N4-C5-C6 -3°; C5-C6-O7-H18 1°; C5-C6-C8-C9 103°; C6-C8-C9-C10 54°; hydrogen bond O7-H···O3 1.64 Å | 2.04

## CC(=O)N/C=C(/O)CCC#N

1: C1-C2-N4-C5 169°; C2-N4-C5-C6 154°; C5-C6-O7-H17 -2°; C5-C6-C8-C9 98°; C6-C8-C9-C10 -70° | 0.00
2: C1-C2-N4-C5 172°; C2-N4-C5-C6 157°; C5-C6-O7-H17 -2°; C5-C6-C8-C9 97°; C6-C8-C9-C10 -70° | 0.20
3: C1-C2-N4-C5 -174°; C2-N4-C5-C6 -64°; C5-C6-O7-H17 -3°; C5-C6-C8-C9 113°; C6-C8-C9-C10 177° | 1.56
4: C1-C2-N4-C5 179°; C2-N4-C5-C6 -178°; C5-C6-O7-H17 0°; C5-C6-C8-C9 115°; C6-C8-C9-C10 -180° | 2.52
5: C1-C2-N4-C5 173°; C2-N4-C5-C6 159°; C5-C6-O7-H17 137°; C5-C6-C8-C9 97°; C6-C8-C9-C10 -72° | 2.85

## CC(=O)N/C=C(/O)CF

1: C1-C2-N4-C5 -178°; C2-N4-C5-C6 178°; C5-C6-O7-H15 0°; C5-C6-C8-F9 0° | 0.00
2: C1-C2-N4-C5 -173°; C2-N4-C5-C6 -52°; C5-C6-O7-H15 160°; C5-C6-C8-F9 -144° | 0.06
3: C1-C2-N4-C5 2°; C2-N4-C5-C6 -150°; C5-C6-O7-H15 -1°; C5-C6-C8-F9 -68° | 3.58
4: C1-C2-N4-C5 178°; C2-N4-C5-C6 -179°; C5-C6-O7-H15 180°; C5-C6-C8-F9 -179° | 3.71
5: C1-C2-N4-C5 0°; C2-N4-C5-C6 180°; C5-C6-O7-H15 0°; C5-C6-C8-F9 -1° | 3.75

## CC(=O)N/C=C(/O)C[S@@](C)=O

1: C1-C2-N4-C5 -171°; C2-N4-C5-C6 -164°; C5-C6-O7-H17 -1°; C5-C6-C8-S9 -75°; C6-C8-S9-C10 -45°; hydrogen bond N4-H···O11 1.91 Å | 0.00
2: C1-C2-N4-C5 -171°; C2-N4-C5-C6 -62°; C5-C6-O7-H17 -166°; C5-C6-C8-S9 134°; C6-C8-S9-C10 -54°; hydrogen bond O7-H···O11 1.76 Å | 0.02
3: C1-C2-N4-C5 172°; C2-N4-C5-C6 164°; C5-C6-O7-H17 -4°; C5-C6-C8-S9 79°; C6-C8-S9-C10 176°; hydrogen bond N4-H···O11 1.93 Å | 0.91
4: C1-C2-N4-C5 9°; C2-N4-C5-C6 -128°; C5-C6-O7-H17 -156°; C5-C6-C8-S9 127°; C6-C8-S9-C10 -58°; hydrogen bond O7-H···O11 1.80 Å | 3.36

## CC(=O)NC/C(O)=C/C(=O)O

1: C1-C2-N4-C5 -174°; C2-N4-C5-C6 95°; N4-C5-C6-O7 63°; C5-C6-O7-H18 -179°; C6-C8-C9-O10 0°; hydrogen bond O7-H···O10 1.72 Å | 0.00
2: C1-C2-N4-C5 -171°; C2-N4-C5-C6 90°; N4-C5-C6-O7 64°; C5-C6-O7-H18 -178°; C6-C8-C9-O10 -1°; hydrogen bond O7-H···O10 1.72 Å | 0.00
3: C1-C2-N4-C5 -177°; C2-N4-C5-C6 -104°; N4-C5-C6-O7 -172°; C5-C6-O7-H18 -179°; C6-C8-C9-O10 0°; hydrogen bond O7-H···O10 1.72 Å | 0.10
4: C1-C2-N4-C5 172°; C2-N4-C5-C6 167°; N4-C5-C6-O7 46°; C5-C6-O7-H18 178°; C6-C8-C9-O10 -1°; hydrogen bond O7-H···O10 1.71 Å | 0.63
5: C1-C2-N4-C5 15°; C2-N4-C5-C6 82°; N4-C5-C6-O7 57°; C5-C6-O7-H18 -179°; C6-C8-C9-O10 0°; hydrogen bond O7-H···O10 1.73 Å | 3.24